Calculated reaction energies (isolated molecules, 298.15 K, from a machine-learned potential, ±0.7 kcal/mol)

reaction: type; reaction enthalpy (kcal/mol); Gibbs energy of reaction (kcal/mol)
ClCCCCCl + chlorine, ClCl → ClCCCC(Cl)Cl + hydrogen chloride, Cl: chlorination of a saturated carbon; -27.0; -26.9
ClCCCCOc1ccccc1 + nitric acid, O[N+](=O)[O-] → O=[N+]([O-])c1ccccc1OCCCCCl + water, O: nitration of the aromatic ring with nitric acid; -26.4; -24.7
Clc1ccc(CCCc2cccs2)cc1 + chlorine, ClCl → Clc1ccc(CCCc2cc(Cl)cs2)cc1 + hydrogen chloride, Cl: chlorination of the aromatic ring; -28.0; -27.2
FC(F)(F)CCCC1CC1 + chlorine, ClCl → FC(F)(F)CCCC1(Cl)CC1 + hydrogen chloride, Cl: chlorination of a saturated carbon; -30.2; -28.8
FC(F)(F)OCCCBr + chlorine, ClCl → FC(F)(F)OCCC(Cl)Br + hydrogen chloride, Cl: chlorination of a saturated carbon; -26.0; -25.4
FC(F)(F)OCCCC1CO1 + chlorine, ClCl → FC(F)(F)OCCC(Cl)C1CO1 + hydrogen chloride, Cl: chlorination of a saturated carbon; -29.8; -29.0
FC(F)(F)OCCCc1ccc(Cl)cc1 + chlorine, ClCl → FC(F)(F)OCCCc1ccc(Cl)cc1Cl + hydrogen chloride, Cl: chlorination of the aromatic ring; -28.1; -27.3
FC(F)CCCCl + methane, C → CCCCCl + FCF: exchange of groups with methane; 9.3; 7.5
FCCCC(F)(F)F + chlorine, ClCl → FC(Cl)CCC(F)(F)F + hydrogen chloride, Cl: chlorination of a saturated carbon; -30.8; -30.0
FCCCCCCl + methane, C → CCCCCl + CCF: exchange of groups with methane; 2.4; 0.4
FCCCCCc1ccccc1 + chlorine, ClCl → FC(Cl)CCCCc1ccccc1 + hydrogen chloride, Cl: chlorination of a saturated carbon; -31.5; -30.2
FCCCCS + chlorine, ClCl → FC(Cl)CCCS + hydrogen chloride, Cl: chlorination of a saturated carbon; -31.3; -30.6